# Effects of one substituent (calculated, isolated molecules, 298.15 K, ±2 kJ/mol)

## Bond dissociation enthalpy

substituent,molecule,product,bond dissociation enthalpy (kJ/mol)
amino,NC(CC=O)CCc1ccccc1,N[CH]CCc1ccccc1 + [CH2]C=O,321.3
silyl,O=CCC([SiH3])CCc1ccccc1,[CH2]C=O + [SiH3][CH]CCc1ccccc1,324.9
2-oxopropyl,CC(=O)CC(CC=O)CCc1ccccc1,CC(=O)C[CH]CCc1ccccc1 + [CH2]C=O,337.7
hydroxy,O=CCC(O)CCc1ccccc1,[CH2]C=O + O[CH]CCc1ccccc1,343.2
acetoxy,CC(=O)OC(CC=O)CCc1ccccc1,CC(=O)O[CH]CCc1ccccc1 + [CH2]C=O,344.5
H,O=CCCCCc1ccccc1,[CH2]C=O + [CH2]CCc1ccccc1,346.8

## Hydration of the carbonyl group with O

substituent,molecule,product,reaction enthalpy (kJ/mol)
carbamoyl,Cc1ccc(CC(=O)CC(N)=O)cc1,Cc1ccc(CC(O)(O)CC(N)=O)cc1,-37.1
difluoromethyl,Cc1ccc(CC(=O)CC(F)F)cc1,Cc1ccc(CC(O)(O)CC(F)F)cc1,-34.9
cyano,Cc1ccc(CC(=O)CC#N)cc1,Cc1ccc(CC(O)(O)CC#N)cc1,-33.8
methoxymethyl,COCCC(=O)Cc1ccc(C)cc1,COCCC(O)(O)Cc1ccc(C)cc1,-32.4
H,CC(=O)Cc1ccc(C)cc1,Cc1ccc(CC(C)(O)O)cc1,-28.9
2-hydroxyethyl,Cc1ccc(CC(=O)CCCO)cc1,Cc1ccc(CC(O)(O)CCCO)cc1,-24.3
cyclobutyl,Cc1ccc(CC(=O)CC2CCC2)cc1,Cc1ccc(CC(O)(O)CC2CCC2)cc1,-23.8
silyl,Cc1ccc(CC(=O)C[SiH3])cc1,Cc1ccc(CC(O)(O)C[SiH3])cc1,-20.6

## Loss of hydrogen from the alcohol

substituent,molecule,product,reaction enthalpy (kJ/mol)
methylthio,CSCC(=O)CC(O)[SiH3],CSCC(=O)CC(=O)[SiH3] + [H][H],83.8
H,CC(=O)CC(O)[SiH3],CC(=O)CC(=O)[SiH3] + [H][H],84.3
difluoromethyl,O=C(CC(F)F)CC(O)[SiH3],O=C([SiH3])CC(=O)CC(F)F + [H][H],85.5
acetoxy,CC(=O)OCC(=O)CC(O)[SiH3],CC(=O)OCC(=O)CC(=O)[SiH3] + [H][H],85.6
cyanomethyl,N#CCCC(=O)CC(O)[SiH3],N#CCCC(=O)CC(=O)[SiH3] + [H][H],85.7
4-methoxyphenyl,COc1ccc(CC(=O)CC(O)[SiH3])cc1,COc1ccc(CC(=O)CC(=O)[SiH3])cc1 + [H][H],86.3